# Calculated proton affinities of O=CCC(O)F (isolated molecules, 298.15 K, from a machine-learned potential, ±0.4 kcal/mol)

| ion formed | atom | proton affinity (kcal/mol) |
| --- | --- | --- |
| OC(F)CC=[OH+] | O | 191.0 |